## Computed bond dissociation enthalpy by substituent (gas phase, 298.15 K, from a machine-learned potential, ±2 kJ/mol)

substituent,molecule,product,bond dissociation enthalpy (kJ/mol)
methoxy,C#CCOC(=O)c1cccc(OC)c1,C#CCO[C]=O + COc1c[c]ccc1,454
amino,C#CCOC(=O)c1cccc(N)c1,C#CCO[C]=O + Nc1c[c]ccc1,453
trifluoromethyl,C#CCOC(=O)c1cccc(C(F)(F)F)c1,C#CCO[C]=O + FC(F)(F)c1c[c]ccc1,452
cyclopropyl,C#CCOC(=O)c1cccc(C2CC2)c1,C#CCO[C]=O + [c]1cccc(C2CC2)c1,454
tert-butyl,C#CCOC(=O)c1cccc(C(C)(C)C)c1,C#CCO[C]=O + CC(C)(C)c1c[c]ccc1,454

substituent,molecule,product,bond dissociation enthalpy (kJ/mol)
H,CCCC(=O)N=[N+]=[N-],[CH2]C + [CH2]C(=O)N=[N+]=[N-],355
methylsulfonyl,CS(=O)(=O)CCCC(=O)N=[N+]=[N-],[CH2]CS(C)(=O)=O + [CH2]C(=O)N=[N+]=[N-],357
nitro,[N-]=[N+]=NC(=O)CCC[N+](=O)[O-],[CH2]C(=O)N=[N+]=[N-] + [CH2]C[N+](=O)[O-],364
methylthio,CSCCCC(=O)N=[N+]=[N-],[CH2]CSC + [CH2]C(=O)N=[N+]=[N-],358
dimethylamino,CN(C)CCCC(=O)N=[N+]=[N-],[CH2]CN(C)C + [CH2]C(=O)N=[N+]=[N-],360

substituent,molecule,product,bond dissociation enthalpy (kJ/mol)
carbamoyl,NC(=O)c1cccc(NCCl)c1,NC(=O)c1cc[c]c(NCCl)c1 + [H],473
hydroxy,Oc1cccc(NCCl)c1,Oc1cc[c]c(NCCl)c1 + [H],476
mercapto,Sc1cccc(NCCl)c1,Sc1cc[c]c(NCCl)c1 + [H],477
cyclopropyl,ClCNc1cccc(C2CC2)c1,ClCNc1[c]ccc(C2CC2)c1 + [H],475
methoxycarbonyl,COC(=O)c1cccc(NCCl)c1,COC(=O)c1cc[c]c(NCCl)c1 + [H],472